Calculated positions (pm), relaxed molecules. Atoms in the order of the SMILES, hydrogens last

{"atoms": ["O", "N", "O", "C", "C", "C", "S", "H", "H", "H"],
 "positions": [[-93.9, 233.6, 173.7], [-23.8, 142.7, 131.2], [93.6, 124.7, 158.2], [-90.5, 49.3, 39.7], [-24.9, -52.0, -10.0], [41.3, -152.4, -60.1], [134.2, -151.4, -208.8], [-193.5, 75.1, 21.7], [42.9, -247.6, -8.6], [114.7, -22.1, -237.0]]}

Bonds of each atom but hydrogen, with their lengths:
O1: N2 122.4
N2: O1 122.4, O3 121.8, C4 146.8
O3: N2 121.8
C4: N2 146.8, C5 130.5, H8 107.7
C5: C4 130.5, C6 130.3
C6: C5 130.3, S7 175.3, H9 108.2
S7: C6 175.3, H10 133.8

Double bonds: O1=N2, C4=C5, C5=C6

SMILES: O=[N+]([O-])C=C=CS

{"atoms": ["C", "C", "C", "N", "C", "C", "C", "Cl", "O", "C", "H", "H", "H", "H", "H", "H", "H", "H", "H", "H"],
 "positions": [[319.0, -166.6, -71.4], [205.0, -189.5, -40.4], [66.6, -217.5, -1.1], [6.5, -105.8, 71.9], [-32.5, -6.7, 3.3], [-94.6, 112.3, 70.7], [-101.0, 93.6, 220.7], [-175.8, 237.9, 295.5], [-19.7, -5.6, -131.6], [-60.8, 109.0, -205.2], [419.6, -146.7, -98.6], [9.0, -242.2, -90.5], [65.7, -304.0, 64.7], [-195.1, 128.9, 31.5], [-37.0, 202.1, 47.6], [-2.2, 82.1, 263.7], [-161.5, 7.8, 247.9], [-167.5, 127.7, -193.8], [-4.4, 197.3, -175.7], [-39.4, 85.9, -309.1]]}

Bonds of each atom but hydrogen, with their lengths:
C1: C2 120.3, H11 106.1
C2: C1 120.3, C3 146.6
C3: C2 146.6, N4 146.3, H12 109.2, H13 108.7
N4: C3 146.3, C5 126.7
C5: N4 126.7, C6 150.2, O9 135.5
C6: C5 150.2, C7 151.3, H14 109.1, H15 109.2
C7: C6 151.3, Cl8 178.9, H16 108.4, H17 108.5
Cl8: C7 178.9
O9: C5 135.5, C10 142.3
C10: O9 142.3, H18 108.9, H19 108.8, H20 108.6

Double bond: N4=C5
Triple bond: C1#C2

SMILES: C#CC/N=C(/CCCl)OC

{"atoms": ["C", "O", "C", "O", "C", "N", "C", "N", "O", "O", "H", "H", "H", "H", "H", "H", "H", "H"],
 "positions": [[-129.8, -80.5, -239.1], [-12.1, -3.2, -219.7], [70.4, -54.4, -121.2], [14.8, -44.8, 9.3], [10.0, 79.8, 63.7], [20.1, 192.3, 7.2], [-15.2, 70.1, 210.8], [94.3, -6.2, 278.9], [63.9, -67.4, 379.8], [206.1, 1.3, 231.0], [-192.5, -79.7, -150.0], [-183.4, -35.5, -321.9], [-103.8, -183.7, -264.1], [163.4, 2.2, -124.7], [88.4, -161.0, -134.8], [28.6, 183.7, -93.7], [-107.4, 17.5, 233.5], [-15.5, 169.3, 254.6]]}

Bonds of each atom but hydrogen, with their lengths:
C1: O2 142.1, H11 109.0, H12 108.4, H13 109.3
O2: C1 142.1, C3 138.3
C3: O2 138.3, O4 142.2, H14 108.9, H15 109.0
O4: C3 142.2, C5 136.0
C5: O4 136.0, N6 126.3, C7 149.6
N6: C5 126.3, H16 101.6
C7: C5 149.6, N8 149.8, H17 108.5, H18 108.4
N8: C7 149.8, O9 121.9, O10 121.9
O9: N8 121.9
O10: N8 121.9

Double bonds: C5=N6, N8=O9

SMILES: COCOC(=N)C[N+](=O)[O-]

{"atoms": ["C", "C", "C", "C", "S", "C", "O", "C", "F", "F", "F", "H", "H", "H", "H", "H", "H", "H"],
 "positions": [[266.1, -41.2, -176.0], [132.3, -85.9, -138.5], [21.9, -124.2, -108.3], [-111.8, -163.9, -66.9], [-233.0, -28.4, -77.8], [-148.8, 91.9, 21.7], [-147.4, 48.5, 159.3], [-64.5, 117.9, 238.4], [-76.3, 72.1, 361.6], [63.7, 106.4, 201.5], [-92.2, 248.9, 239.0], [260.9, 50.3, -234.7], [316.6, -116.9, -235.6], [326.2, -21.6, -87.4], [-151.5, -242.0, -131.6], [-111.1, -201.4, 35.2], [-204.1, 185.2, 13.2], [-46.5, 104.4, -13.3]]}

Bonds of each atom but hydrogen, with their lengths:
C1: C2 146.0, H12 108.8, H13 108.8, H14 108.8
C2: C1 146.0, C3 120.7
C3: C2 120.7, C4 145.5
C4: C3 145.5, S5 182.1, H15 108.9, H16 108.8
S5: C4 182.1, C6 177.4
C6: S5 177.4, O7 144.3, H17 108.8, H18 108.8
O7: C6 144.3, C8 134.0
C8: O7 134.0, F9 132.0, F10 133.9, F11 133.9
F9: C8 132.0
F10: C8 133.9
F11: C8 133.9

Triple bond: C2#C3

SMILES: CC#CCSCOC(F)(F)F

{"atoms": ["C", "C", "C", "C", "C", "N", "C", "C", "N", "H", "H", "H", "H", "H", "H", "H", "H", "H", "H", "H", "H", "H", "H", "H", "H"],
 "positions": [[-150.9, 180.4, -172.6], [-167.2, 43.8, -106.4], [-308.9, 28.5, -51.1], [-65.0, 24.3, 1.8], [21.3, -78.2, 3.2], [112.4, -110.7, 103.1], [124.5, -16.3, 211.8], [238.2, -166.2, 55.6], [331.7, -75.6, -8.7], [-164.8, 259.9, -99.1], [-224.7, 194.8, -251.7], [-51.4, 191.5, -215.6], [-151.5, -33.6, -182.3], [-327.5, 103.1, 26.3], [-383.3, 42.4, -129.6], [-323.1, -70.0, -6.8], [-65.8, 96.8, 82.4], [21.2, -148.8, -79.3], [28.2, -5.3, 261.4], [156.9, 83.2, 178.6], [196.4, -54.5, 284.0], [288.7, -211.5, 140.9], [213.8, -245.3, -15.1], [287.6, -28.7, -86.7], [363.0, -4.1, 55.5]]}

Bonds of each atom but hydrogen, with their lengths:
C1: C2 152.7, H10 109.2, H11 109.1, H12 109.0
C2: C1 152.7, C3 152.9, C4 150.1, H13 109.5
C3: C2 152.9, H14 109.1, H15 109.0, H16 108.9
C4: C2 150.1, C5 134.0, H17 108.4
C5: C4 134.0, N6 139.1, H18 108.6
N6: C5 139.1, C7 144.5, C8 145.5
C7: N6 144.5, H19 108.9, H20 109.8, H21 108.8
C8: N6 145.5, N9 145.2, H22 109.0, H23 108.9
N9: C8 145.2, H24 101.1, H25 101.1

Double bond: C4=C5

SMILES: CC(C)/C=C/N(C)CN

{"atoms": ["C", "O", "O", "C", "C", "C", "F", "H", "H", "H", "H", "H", "H", "H"],
 "positions": [[-8.6, -67.2, 224.9], [-63.8, 59.7, 194.5], [-0.8, 100.7, 69.7], [-88.8, 70.4, -30.6], [-45.0, 33.1, -150.7], [98.3, 10.5, -183.5], [112.3, -114.4, -243.8], [-31.5, -139.5, 146.5], [-57.0, -96.5, 317.7], [99.0, -59.9, 239.4], [-192.7, 86.0, -5.6], [-117.5, 21.0, -229.9], [135.8, 84.2, -254.5], [160.1, 11.9, -94.0]]}

Bonds of each atom but hydrogen, with their lengths:
C1: O2 141.7, H8 109.1, H9 108.7, H10 108.8
O2: C1 141.7, O3 145.7
O3: O2 145.7, C4 136.8
C4: O3 136.8, C5 133.2, H11 108.0
C5: C4 133.2, C6 148.7, H12 108.1
C6: C5 148.7, F7 139.4, H13 109.0, H14 108.8
F7: C6 139.4

Double bond: C4=C5

SMILES: COO/C=C\CF

{"atoms": ["C", "S", "O", "C", "C", "C", "C", "C", "C", "C", "C", "C", "H", "H", "H", "H", "H", "H", "H", "H", "H", "H", "H", "H", "H", "H", "H", "H", "H", "H"],
 "positions": [[359.3, -253.1, -186.4], [196.7, -327.8, -203.8], [171.5, -404.0, -79.3], [104.9, -176.6, -192.6], [19.4, -159.8, -91.8], [-65.5, -41.7, -72.5], [-202.8, -59.3, -10.6], [-93.6, 4.2, 68.7], [-91.9, 150.8, 108.9], [-168.3, 164.5, 240.6], [-156.1, 242.2, 4.9], [53.6, 192.6, 129.5], [375.4, -182.3, -267.6], [363.4, -203.6, -89.6], [432.3, -333.6, -191.8], [118.4, -106.0, -273.7], [13.2, -239.4, -18.0], [-57.1, 35.1, -148.0], [-232.9, -159.8, 15.0], [-281.5, 3.3, -50.0], [-49.9, -59.9, 144.5], [-123.5, 102.3, 318.2], [-167.0, 268.0, 275.2], [-272.2, 133.9, 228.3], [-261.3, 218.1, -10.5], [-104.9, 237.1, -91.2], [-150.9, 345.5, 39.5], [59.8, 296.1, 163.7], [101.9, 129.3, 204.1], [109.8, 183.9, 36.4]]}

Bonds of each atom but hydrogen, with their lengths:
C1: S2 179.8, H13 108.9, H14 108.8, H15 108.8
S2: C1 179.8, O3 148.1, C4 177.2
O3: S2 148.1
C4: S2 177.2, C5 133.2, H16 108.4
C5: C4 133.2, C6 146.7, H17 108.7
C6: C5 146.7, C7 151.6, C8 151.1, H18 108.0
C7: C6 151.6, C8 149.1, H19 108.0, H20 108.0
C8: C6 151.1, C7 149.1, C9 152.0, H21 108.5
C9: C8 152.0, C10 152.9, C11 152.6, C12 152.8
C10: C9 152.9, H22 109.1, H23 109.1, H24 109.0
C11: C9 152.6, H25 109.0, H26 109.0, H27 109.1
C12: C9 152.8, H28 109.2, H29 109.1, H30 109.1

Double bonds: S2=O3, C4=C5

SMILES: C[S@@](=O)/C=C/[C@H]1C[C@@H]1C(C)(C)C

{"atoms": ["C", "C", "C", "C", "N", "C", "O", "C", "Si", "H", "H", "H", "H", "H", "H", "H", "H", "H"],
 "positions": [[312.3, -166.4, -125.3], [205.8, -81.5, -73.1], [117.5, -11.4, -30.0], [10.4, 72.5, 21.8], [3.7, 83.5, 167.8], [-114.7, 15.6, 180.8], [-178.5, -19.5, 276.1], [-131.0, 5.4, 28.3], [-273.6, 103.1, -43.7], [270.9, -250.4, -180.6], [377.1, -110.1, -192.2], [373.1, -205.8, -44.0], [11.7, 170.1, -27.0], [75.3, 104.1, 235.4], [-130.3, -97.9, -6.1], [-262.5, 105.2, -190.8], [-264.9, 241.4, 7.3], [-401.8, 42.2, -4.5]]}

Bonds of each atom but hydrogen, with their lengths:
C1: C2 145.9, H10 108.8, H11 108.8, H12 108.9
C2: C1 145.9, C3 120.7
C3: C2 120.7, C4 145.6
C4: C3 145.6, N5 146.6, C8 156.6, H13 109.1
N5: C4 146.6, C6 137.1, H14 100.6
C6: N5 137.1, O7 119.9, C8 153.7
O7: C6 119.9
C8: C4 156.6, C6 153.7, Si9 187.3, H15 108.9
Si9: C8 187.3, H16 147.5, H17 147.7, H18 147.2

Double bond: C6=O7
Triple bond: C2#C3

SMILES: CC#C[C@@H]1NC(=O)[C@H]1[SiH3]